**Vibrations, calculated (isolated molecules, harmonic)**

N[C@H](C(=O)NCC1CC1)C(F)(F)F, C7H11F3N2O:

Frequencies (harmonic, cm-1): 29, 39, 66, 74, 84, 161, 204, 251, 262, 288, 317, 331, 362, 379, 492, 514, 525, 587, 601, 643, 689, 776, 785, 815, 843, 850, 876, 937, 957, 962, 1035, 1055, 1085, 1088, 1135, 1139, 1153, 1198, 1204, 1209, 1230, 1238, 1256, 1296, 1325, 1366, 1374, 1414, 1438, 1476, 1483, 1521, 1564, 1671, 1757, 3056, 3082, 3112, 3145, 3151, 3158, 3233, 3247, 3507, 3599, 3612
Zero-point energy: 119.1 kcal/mol
Entropy at 298.15 K (vibrations below 60 cm^-1 counted as 60): 478.7 J/(mol K)
Rotational constants (GHz): 1.906, 0.371, 0.346

N[C@H](C(=O)NCC1CC1)c1ccc([N+](=O)[O-])cc1, C12H15N3O3:

Frequencies (harmonic, cm-1): 17, 28, 41, 51, 61, 70, 81, 138, 162, 221, 252, 266, 297, 316, 335, 349, 369, 412, 420, 465, 486, 524, 529, 558, 608, 640, 684, 709, 754, 776, 787, 809, 825, 848, 858, 865, 878, 891, 931, 951, 964, 987, 1008, 1027, 1034, 1055, 1070, 1085, 1114, 1132, 1136, 1139, 1189, 1194, 1198, 1204, 1230, 1237, 1266, 1314, 1316, 1340, 1364, 1372, 1375, 1386, 1436, 1449, 1476, 1485, 1520, 1531, 1568, 1585, 1630, 1648, 1655, 1742, 2967, 3058, 3120, 3146, 3151, 3156, 3179, 3211, 3234, 3234, 3235, 3247, 3501, 3600, 3630
Zero-point energy: 167.8 kcal/mol
Entropy at 298.15 K (vibrations below 60 cm^-1 counted as 60): 557.9 J/(mol K)
Rotational constants (GHz): 0.646, 0.220, 0.189

N[C@H](C(=O)NCC1CC1)c1ccco1, C10H14N2O2:

Frequencies (harmonic, cm-1): 29, 34, 46, 63, 84, 137, 178, 215, 257, 262, 295, 330, 359, 387, 499, 529, 573, 609, 654, 666, 734, 747, 784, 802, 818, 840, 849, 870, 886, 900, 924, 946, 960, 980, 1029, 1032, 1054, 1084, 1086, 1106, 1131, 1136, 1169, 1193, 1201, 1205, 1216, 1229, 1250, 1262, 1320, 1332, 1371, 1402, 1418, 1437, 1476, 1483, 1520, 1547, 1565, 1636, 1667, 1738, 3042, 3053, 3110, 3144, 3150, 3158, 3231, 3246, 3262, 3284, 3292, 3495, 3586, 3595
Zero-point energy: 147.5 kcal/mol
Entropy at 298.15 K (vibrations below 60 cm^-1 counted as 60): 488.9 J/(mol K)
Rotational constants (GHz): 2.005, 0.306, 0.286

N[C@H](C(=O)NCC1CC1)c1ccncc1, C11H15N3O:

Frequencies (harmonic, cm-1): 16, 25, 34, 64, 76, 104, 215, 219, 236, 257, 278, 304, 374, 384, 389, 470, 500, 522, 599, 623, 674, 685, 730, 767, 778, 805, 826, 842, 861, 872, 891, 935, 939, 968, 984, 1005, 1008, 1040, 1052, 1077, 1090, 1094, 1104, 1118, 1144, 1163, 1200, 1203, 1224, 1226, 1244, 1264, 1288, 1311, 1338, 1356, 1374, 1387, 1434, 1445, 1473, 1481, 1520, 1530, 1558, 1611, 1644, 1657, 1748, 3038, 3055, 3120, 3138, 3146, 3171, 3174, 3175, 3205, 3205, 3227, 3241, 3502, 3588, 3602
Zero-point energy: 159.0 kcal/mol
Entropy at 298.15 K (vibrations below 60 cm^-1 counted as 60): 501.1 J/(mol K)
Rotational constants (GHz): 0.852, 0.389, 0.333

N[C@H](C(=O)NCC1CCC1)c1ccc(F)cc1, C13H17FN2O:

Frequencies (harmonic, cm-1): 11, 32, 47, 77, 89, 94, 115, 170, 216, 223, 251, 287, 310, 350, 362, 370, 421, 427, 462, 520, 536, 576, 621, 643, 663, 701, 710, 733, 757, 771, 811, 834, 840, 859, 868, 870, 924, 940, 959, 966, 968, 984, 1001, 1035, 1048, 1097, 1102, 1119, 1130, 1146, 1174, 1179, 1205, 1225, 1230, 1257, 1262, 1265, 1276, 1283, 1289, 1321, 1325, 1335, 1355, 1363, 1376, 1405, 1447, 1481, 1484, 1486, 1514, 1549, 1570, 1643, 1655, 1660, 1742, 3034, 3041, 3048, 3063, 3071, 3077, 3105, 3112, 3121, 3138, 3194, 3198, 3216, 3216, 3499, 3584, 3603
Zero-point energy: 179.7 kcal/mol
Entropy at 298.15 K (vibrations below 60 cm^-1 counted as 60): 530.9 J/(mol K)
Rotational constants (GHz): 0.666, 0.336, 0.279